Enthalpies of homolysis (calculated, isolated molecules, 298.15 K, ±0.5 kcal/mol)

COC(=O)CC=CC(=O)CBr

bond: radicals formed | enthalpy of homolysis (kcal/mol)
C-Br: [CH2]C(=O)C=CCC(=O)OC + bromine atom, [Br] | 62.7
C-C: CO[C]=O + [CH2]C=CC(=O)CBr | 75.2
C-H: COC(=O)[CH]C=CC(=O)CBr + hydrogen atom, [H] | 80.9
C-C: COC(=O)CC=C[C]=O + [CH2]Br | 81.1
C-O: methyl radical, [CH3] + [O]C(=O)CC=CC(=O)CBr | 89.1
C-H: COC(=O)CC=CC(=O)[CH]Br + hydrogen atom, [H] | 91.7
C-C: [CH]=CCC(=O)OC + O=[C]CBr | 96.2
C-C: [CH2]C(=O)OC + [CH]=CC(=O)CBr | 97.6
C-H: [CH2]OC(=O)CC=CC(=O)CBr + hydrogen atom, [H] | 99.8
C-O: methoxy radical, C[O] + O=[C]CC=CC(=O)CBr | 100.9
C-H: COC(=O)C[C]=CC(=O)CBr + hydrogen atom, [H] | 109.3
C-H: COC(=O)CC=[C]C(=O)CBr + hydrogen atom, [H] | 109.9

COC(=O)CC=CC(=O)CC#N

C-C: COC(=O)CC=C[C]=O + [CH2]C#N | 74.8
C-C: CO[C]=O + [CH2]C=CC(=O)CC#N | 75.1
C-H: COC(=O)[CH]C=CC(=O)CC#N + hydrogen atom, [H] | 81.5
C-O: methyl radical, [CH3] + N#CCC(=O)C=CCC([O])=O | 89.5
C-H: COC(=O)CC=CC(=O)[CH]C#N + hydrogen atom, [H] | 89.7
C-C: [CH2]C(=O)OC + [CH]=CC(=O)CC#N | 97.8
C-C: [CH]=CCC(=O)OC + N#CC[C]=O | 99.3
C-H: [CH2]OC(=O)CC=CC(=O)CC#N + hydrogen atom, [H] | 100.4
C-O: methoxy radical, C[O] + N#CCC(=O)C=CC[C]=O | 101.0
C-H: COC(=O)C[C]=CC(=O)CC#N + hydrogen atom, [H] | 108.8
C-H: COC(=O)CC=[C]C(=O)CC#N + hydrogen atom, [H] | 112.5
C-C: [CH2]C(=O)C=CCC(=O)OC + [C]#N | 112.7

COC(=O)CC=CC(=O)CC(=O)OC

C-C: CO[C]=O + [CH2]C=CC(=O)CC(=O)OC | 76.5
C-C: COC(=O)CC=C[C]=O + [CH2]C(=O)OC | 78.9
C-H: COC(=O)[CH]C=CC(=O)CC(=O)OC + hydrogen atom, [H] | 82.4
C-C: [CH2]C(=O)C=CCC(=O)OC + CO[C]=O | 86.9
C-O: methyl radical, [CH3] + COC(=O)CC(=O)C=CCC([O])=O | 88.8
C-O: COC(=O)CC=CC(=O)CC([O])=O + methyl radical, [CH3] | 89.0
C-H: COC(=O)[CH]C(=O)C=CCC(=O)OC + hydrogen atom, [H] | 93.7
C-C: [CH2]C(=O)OC + [CH]=CC(=O)CC(=O)OC | 97.8
C-C: [CH]=CCC(=O)OC + COC(=O)C[C]=O | 98.2
C-H: [CH2]OC(=O)CC=CC(=O)CC(=O)OC + hydrogen atom, [H] | 100.0
C-O: methoxy radical, C[O] + COC(=O)CC(=O)C=CC[C]=O | 100.8
C-H: [CH2]OC(=O)CC(=O)C=CCC(=O)OC + hydrogen atom, [H] | 100.8
C-O: COC(=O)CC=CC(=O)C[C]=O + methoxy radical, C[O] | 101.2
C-H: COC(=O)C[C]=CC(=O)CC(=O)OC + hydrogen atom, [H] | 108.8
C-H: COC(=O)CC=[C]C(=O)CC(=O)OC + hydrogen atom, [H] | 112.1